**Geometry (calculated, isolated molecules, Å, at the energy minimum)**

**CC(C)(C)c1cccc(C(=O)OCBr)c1, C12H15BrO2**

30
CC(C)(C)c1cccc(C(=O)OCBr)c1 C12H15BrO2
H 2.802 0.407 1.355
C -1.520 -0.160 0.448
H -0.838 -3.457 0.198
H -4.735 2.020 0.949
C 0.777 -0.497 -0.270
C -2.579 0.817 0.790
C -0.692 -2.387 0.164
Br -4.760 1.430 3.353
O -2.443 2.011 0.818
H 1.335 -2.564 -0.473
H 1.204 1.763 -1.769
C 2.645 0.992 0.448
H -5.734 0.541 1.256
C 3.159 -0.967 -0.985
H 3.596 1.438 0.158
C 1.914 0.955 -1.944
C -4.805 1.060 1.445
C 2.115 0.105 -0.684
H -0.165 1.423 0.048
H 2.852 -1.609 -1.811
C -0.281 0.348 0.070
H -2.695 -1.926 0.798
H 1.536 0.345 -2.764
C 0.546 -1.872 -0.217
H 4.097 -0.488 -1.267
H 3.354 -1.592 -0.113
C -1.734 -1.537 0.499
H 1.952 1.799 0.682
O -3.767 0.205 1.068
H 2.862 1.398 -2.252

Rotational constants (GHz): 1.148, 0.167, 0.157

**CC/C=C\OCCC(=O)O, C7H12O3**

22
CC/C=C\OCCC(=O)O C7H12O3
H 0.407 2.362 0.536
H 0.521 -1.367 -1.344
H 2.375 -2.454 -2.652
H -1.640 1.975 -0.921
C 2.566 -1.964 -1.698
O -3.835 1.164 -0.211
H 0.935 -2.942 -0.699
H -1.888 3.139 0.375
C -0.393 1.669 0.805
C 1.565 -1.308 0.503
H 2.928 -0.956 -1.898
H -0.504 1.652 1.892
H 1.154 0.159 1.976
H 2.328 -1.749 1.131
C -2.853 1.299 0.702
H -4.549 0.683 0.228
H 3.364 -2.510 -1.194
C -1.690 2.087 0.160
O -2.937 0.865 1.819
C 1.307 -1.923 -0.836
C 0.927 -0.249 0.998
O -0.090 0.368 0.328

Rotational constants (GHz): 2.661, 0.518, 0.494